A relaxed molecule: computed positions (pm); atoms in no particular order

{"atoms": ["H", "C", "H", "O", "C", "H", "C", "N", "C", "N", "N", "H", "H", "O"],
 "positions": [[-144.1, 123.5, -38.4], [-78.0, -81.9, -67.1], [145.5, 47.7, 37.6], [135.8, -166.9, -35.8], [-54.8, 62.5, -42.4], [68.7, -15.0, -186.0], [59.1, 113.9, 42.5], [-30.8, 2.9, -173.8], [17.4, 128.5, 182.0], [-18.7, 139.5, 291.2], [17.0, -178.1, -7.7], [89.9, 211.6, 5.1], [-176.2, -125.6, -72.9], [-31.0, -262.4, 65.6]]}

Bonds of each atom but hydrogen, with their lengths:
C2: C5 148.3, N8 144.2, N11 147.7, H13 107.6
O4: N11 122.6
C5: H1 108.2, C2 148.3, C7 151.1, N8 146.3
C7: H3 109.0, C5 151.1, C9 146.3, H12 109.1
N8: C2 144.2, C5 146.3, H6 101.8
C9: C7 146.3, N10 115.5
N10: C9 115.5
N11: C2 147.7, O4 122.6, O14 121.6
O14: N11 121.6

Double bond: O4=N11
Triple bond: C9#N10

SMILES: N#CC[C@H]1N[C@H]1[N+](=O)[O-]

Atoms in the order of the SMILES: N10, C9, C7, C5, N8, C2, N11, O4, O14